# Reaction enthalpies from bond strengths (computed, isolated molecules, 298.15 K, bond dissociation enthalpies in kJ/mol, ±3 kJ/mol)

C#CCNC(=O)C(CC(C)C)C(N)=O + N -> CC(C)CC(N)C(N)=O + C#CCNC=O: ΔH 61.1 kJ/mol
  broken: C-C in C#CCNC(=O)C(CC(C)C)C(N)=O 350.2, N-H in N 448.6
  formed: C-N in CC(C)CC(N)C(N)=O 342.5, C-H in C#CCNC=O 395.2